Bond lengths and angles, computed (gas phase, atoms numbered as in the SMILES, hydrogens last)

NC(=O)[C@H]1NC[C@H]2CCCC[C@H]2S1:

bond: length (Å)
- N1-C2: 1.361
- C2=O3: 1.212
- C2-C4: 1.523
- C4-N5: 1.419
- N5-C6: 1.451
- C6-C7: 1.530
- C7-C8: 1.525
- C8-C9: 1.526
- C9-C10: 1.525
- C10-C11: 1.526
- C11-C12: 1.527
- C12-S13: 1.824
- S13-C4: 1.857
- C12-C7: 1.531

angle: value (degrees)
- N1-C2-O3: 123.5
- N1-C2-C4: 114.6
- O3-C2-C4: 121.9
- C2-C4-N5: 109.9
- C2-C4-S13: 105.0
- N5-C4-S13: 115.6
- C4-N5-C6: 114.9
- N5-C6-C7: 116.3
- C6-C7-C8: 113.1
- C6-C7-C12: 111.6
- C8-C7-C12: 111.9
- C7-C8-C9: 111.2
- C8-C9-C10: 111.1
- C9-C10-C11: 111.1

NC(=O)[C@H]1NC[C@H]2CCCC[C@@H]2S1:

bond: length (Å)
- N1-C2: 1.358
- C2=O3: 1.212
- C2-C4: 1.543
- C4-N5: 1.453
- N5-C6: 1.464
- C6-C7: 1.527
- C7-C8: 1.528
- C8-C9: 1.525
- C9-C10: 1.525
- C10-C11: 1.525
- C11-C12: 1.523
- C12-S13: 1.812
- S13-C4: 1.810
- C12-C7: 1.527

angle: value (degrees)
- N1-C2-O3: 123.7
- N1-C2-C4: 112.3
- O3-C2-C4: 123.9
- C2-C4-N5: 109.3
- C2-C4-S13: 113.1
- N5-C4-S13: 115.1
- C4-N5-C6: 113.0
- N5-C6-C7: 116.1
- C6-C7-C8: 110.2
- C6-C7-C12: 112.0
- C8-C7-C12: 109.7
- C7-C8-C9: 111.6
- C8-C9-C10: 110.9
- C9-C10-C11: 111.0

C=C/C=C(\C(=O)CF)c1ccc(Cl)cc1:

bond: length (Å)
- C1=C2: 1.340
- C2-C3: 1.450
- C3=C4: 1.350
- C4-C5: 1.492
- C5=O6: 1.213
- C5-C7: 1.521
- C7-F8: 1.379
- C4-C9: 1.477
- C9:C10: 1.397
- C10:C11: 1.389
- C11:C12: 1.388
- C12-Cl13: 1.730
- C12:C14: 1.389
- C14:C15: 1.388
- C15:C9: 1.397

angle: value (degrees)
- C1-C2-C3: 121.5
- C2-C3-C4: 127.0
- C3-C4-C5: 120.9
- C3-C4-C9: 121.7
- C5-C4-C9: 117.4
- C4-C5-O6: 123.7
- C4-C5-C7: 118.0
- O6-C5-C7: 118.3
- C5-C7-F8: 111.8
- C4-C9-C10: 120.0
- C4-C9-C15: 121.4
- C10-C9-C15: 118.6
- C9-C10-C11: 121.1
- C10-C11-C12: 119.1